# Computed isomers (isolated molecules, 298.15 K, ±0.9 kJ/mol)

## C9H17BrN4O

isomer	ΔH relative to the lowest isomer listed (kJ/mol)
CO[C@H]1[C@H](N(C#N)[C@@H](C)N)[C@@H](C)N[C@H]1Br	0.0
CO[C@H]1[C@H](N(C#N)[C@@H](C)N)[C@H](C)N[C@H]1Br	5.0
CO[C@H]1[C@H](N(C#N)[C@H](C)N)[C@H](C)N[C@H]1Br	11.2
CO[C@H]1[C@H](N(C#N)[C@H](C)N)[C@H](C)N[C@@H]1Br	11.8

## C6H12OS

isomer	ΔH relative to the lowest isomer listed (kJ/mol)
C[C@H]1C[C@@H](C)OCS1	0.0
C[C@H]1C[C@H](C)SCO1	8.1